**Electron affinities of radicals, calculated (isolated molecules, 298.15 K, from a machine-learned potential, ±0.6 kcal/mol)**

radical: anion | electron affinity (kcal/mol)
- [C]#Cc1cccc(NC(=O)CNC(C)=O)c1: [C-]#Cc1cccc(NC(=O)CNC(C)=O)c1 | 77.0
- C#Cc1cccc([N]C(=O)CNC(C)=O)c1: C#Cc1cccc([N-]C(=O)CNC(C)=O)c1 | 78.8
- C#Cc1cccc(NC(=O)[CH]NC(C)=O)c1: C#Cc1cccc(NC(=O)[CH-]NC(C)=O)c1 | 44.4
- C#Cc1cccc(NC(=O)C[N]C(C)=O)c1: C#Cc1cccc(NC(=O)C[N-]C(C)=O)c1 | 82.3
- C#Cc1cccc(NC(=O)CNC([CH2])=O)c1: C#Cc1cccc(NC(=O)CNC([CH2-])=O)c1 | 55.0
- [S]CN=CCC1CC1: [S-]CN=CCC1CC1 | 51.0